**Bond lengths and angles of C(=C\c1cccnn1)/c1cccnc1 (computed, gas phase, atoms numbered as in the SMILES, hydrogens last)**

| bond | length (Å) |
| --- | --- |
| C1=C2 | 1.341 |
| C2-C3 | 1.464 |
| C3:C4 | 1.400 |
| C4:C5 | 1.375 |
| C5:C6 | 1.392 |
| C6:N7 | 1.333 |
| N7:N8 | 1.326 |
| C1-C9 | 1.460 |
| C9:C10 | 1.398 |
| C10:C11 | 1.383 |
| C11:C12 | 1.393 |
| C12:N13 | 1.334 |
| N13:C14 | 1.333 |
| N8:C3 | 1.341 |
| C14:C9 | 1.399 |

| angle | value (degrees) |
| --- | --- |
| C2-C1-C9 | 125.8 |
| C1-C2-C3 | 123.8 |
| C2-C3-C4 | 120.3 |
| C2-C3-N8 | 117.6 |
| C4-C3-N8 | 122.1 |
| C3-C4-C5 | 117.7 |
| C4-C5-C6 | 117.0 |
| C5-C6-N7 | 123.4 |
| C6-N7-N8 | 119.6 |
| N7-N8-C3 | 120.2 |
| C1-C9-C10 | 124.3 |
| C1-C9-C14 | 118.8 |
| C10-C9-C14 | 116.9 |
| C9-C10-C11 | 119.1 |